Reaction energies, calculated (gas phase, 298.15 K, ±0.03 eV):

reaction: type, heat of reaction (eV), ΔG (eV)
- CC(C)CCC(Br)C1CC1 + [H][H] (hydrogen) -> CC(C)CCC(Br)C(C)C: opening of the three-membered ring with hydrogen, -1.588, -1.229
- CC(C)CCC(Br)C1CC1 + C (methane) -> CC(Br)C1CC1 + CCC(C)C: exchange of groups with methane, 0.135, 0.033
- CC(C)CCC(Br)C1CC1 -> CC(C)CC=CC1CC1 + Br (hydrogen bromide): loss of hydrogen bromide, 0.724, 0.242
- CC(C)CCC(Br)C1CC1 + N (ammonia) -> CC(C)CCC(N)C1CC1 + Br (hydrogen bromide): exchange of bromine for amino, 0.267, 0.285
- CC(C)CCC(Br)C1CC1 -> CC(C)CCC=C1CC1 + Br (hydrogen bromide): loss of hydrogen bromide, 1.213, 0.735
- CC(C)CCC(Br)C1CC1 + C (methane) -> CC(C)C (isobutane) + CCC(Br)C1CC1: exchange of groups with methane, 0.097, 0.028
- CC(C)CCC(Br)C1CC1 + ClCl (chlorine) -> CC(CCl)CCC(Br)C1CC1 + Cl (hydrogen chloride): chlorination of a saturated carbon, -1.227, -1.192
- CC(C)CCC(Br)C1CC1 + ClCl (chlorine) -> CC(C)(Cl)CCC(Br)C1CC1 + Cl (hydrogen chloride): chlorination of a saturated carbon, -1.481, -1.427